# Isomers (computed, isolated molecules, 298.15 K, ±1.3 kJ/mol)

## C12H15N5O4

isomer: ΔH relative to the lowest isomer listed (kJ/mol)
- COC(=O)c1c[nH]nc1C(=O)O[C@@]1(C#N)C[C@@H](N)C[C@H]1N: 4
- COC(=O)c1c[nH]nc1C(=O)O[C@@]1(C#N)C[C@H](N)C[C@@H]1N: 0
- COC(=O)c1c[nH]nc1C(=O)O[C@@]1(C#N)C[C@H](N)C[C@H]1N: 6
- COC(=O)c1c[nH]nc1C(=O)O[C@@]1(C#N)C[C@@H](N)C[C@@H]1N: 6

## C13H25NO6S

- O=S(=O)(NC1COCOC1)[C@@H](C1CCCCC1)[C@H](O)CO: 1
- O=S(=O)(NC1COCOC1)[C@@H](C1CCCCC1)[C@@H](O)CO: 0

## C10H7N3O5S

- O=C(O)/C(=N/O)c1cc(OC(=O)c2cc[nH]c2)sn1: 0
- O=C(O)/C(=N\O)c1cc(OC(=O)c2cc[nH]c2)sn1: 9